Bond strengths (calculated, isolated molecules, 298.15 K, some bonds left out, ±2 kJ/mol)

CC(=O)NC1CCCC(Cc2ccccc2)O1

{"bond": "C-C", "radicals_formed": "CC(=O)NC1CCC[CH]O1 + [CH2]c1ccccc1 (benzyl radical)", "bond_dissociation_enthalpy_kj_per_mol": 327}
{"bond": "C-C", "radicals_formed": "[CH3] (methyl radical) + O=[C]NC1CCCC(Cc2ccccc2)O1", "bond_dissociation_enthalpy_kj_per_mol": 374}
{"bond": "C-H", "radicals_formed": "CC(=O)NC1CCCC([CH]c2ccccc2)O1 + [H] (hydrogen atom)", "bond_dissociation_enthalpy_kj_per_mol": 380}
{"bond": "C-H", "radicals_formed": "CC(=O)N[C]1CCCC(Cc2ccccc2)O1 + [H] (hydrogen atom)", "bond_dissociation_enthalpy_kj_per_mol": 392}
{"bond": "C-H", "radicals_formed": "CC(=O)NC1CCC[C](Cc2ccccc2)O1 + [H] (hydrogen atom)", "bond_dissociation_enthalpy_kj_per_mol": 400}
{"bond": "C-N", "radicals_formed": "C[C]=O (acetyl radical) + [NH]C1CCCC(Cc2ccccc2)O1", "bond_dissociation_enthalpy_kj_per_mol": 402}
{"bond": "C-N", "radicals_formed": "CC([NH])=O + [CH]1CCCC(Cc2ccccc2)O1", "bond_dissociation_enthalpy_kj_per_mol": 407}
{"bond": "C-H", "radicals_formed": "[CH2]C(=O)NC1CCCC(Cc2ccccc2)O1 + [H] (hydrogen atom)", "bond_dissociation_enthalpy_kj_per_mol": 414}
{"bond": "C-H", "radicals_formed": "CC(=O)NC1C[CH]CC(Cc2ccccc2)O1 + [H] (hydrogen atom)", "bond_dissociation_enthalpy_kj_per_mol": 416}
{"bond": "C-H", "radicals_formed": "CC(=O)NC1CC[CH]C(Cc2ccccc2)O1 + [H] (hydrogen atom)", "bond_dissociation_enthalpy_kj_per_mol": 422}
{"bond": "C-H", "radicals_formed": "CC(=O)NC1[CH]CCC(Cc2ccccc2)O1 + [H] (hydrogen atom)", "bond_dissociation_enthalpy_kj_per_mol": 423}
{"bond": "C-C", "radicals_formed": "[CH2]C1CCCC(NC(C)=O)O1 + [c]1ccccc1 (phenyl radical)", "bond_dissociation_enthalpy_kj_per_mol": 439}
{"bond": "N-H", "radicals_formed": "CC(=O)[N]C1CCCC(Cc2ccccc2)O1 + [H] (hydrogen atom)", "bond_dissociation_enthalpy_kj_per_mol": 455}
{"bond": "C-H", "radicals_formed": "CC(=O)NC1CCCC(Cc2[c]cccc2)O1 + [H] (hydrogen atom)", "bond_dissociation_enthalpy_kj_per_mol": 470}
{"bond": "C-H", "radicals_formed": "CC(=O)NC1CCCC(Cc2c[c]ccc2)O1 + [H] (hydrogen atom)", "bond_dissociation_enthalpy_kj_per_mol": 471}
{"bond": "C-H", "radicals_formed": "CC(=O)NC1CCCC(Cc2cc[c]cc2)O1 + [H] (hydrogen atom)", "bond_dissociation_enthalpy_kj_per_mol": 472}

CC(=O)NC1CCCC(N(C)C)O1

{"bond": "C-N", "radicals_formed": "C[N]C1CCCC(NC(C)=O)O1 + [CH3] (methyl radical)", "bond_dissociation_enthalpy_kj_per_mol": 341}
{"bond": "C-N", "radicals_formed": "CC(=O)NC1CCC[CH]O1 + C[N]C", "bond_dissociation_enthalpy_kj_per_mol": 344}
{"bond": "C-C", "radicals_formed": "[CH3] (methyl radical) + CN(C)C1CCCC(N[C]=O)O1", "bond_dissociation_enthalpy_kj_per_mol": 370}
{"bond": "C-H", "radicals_formed": "CC(=O)N[C]1CCCC(N(C)C)O1 + [H] (hydrogen atom)", "bond_dissociation_enthalpy_kj_per_mol": 392}
{"bond": "C-H", "radicals_formed": "CC(=O)NC1CCC[C](N(C)C)O1 + [H] (hydrogen atom)", "bond_dissociation_enthalpy_kj_per_mol": 393}
{"bond": "C-H", "radicals_formed": "[CH2]N(C)C1CCCC(NC(C)=O)O1 + [H] (hydrogen atom)", "bond_dissociation_enthalpy_kj_per_mol": 394}
{"bond": "C-N", "radicals_formed": "C[C]=O (acetyl radical) + CN(C)C1CCCC([NH])O1", "bond_dissociation_enthalpy_kj_per_mol": 400}
{"bond": "C-N", "radicals_formed": "CC([NH])=O + CN(C)C1CCC[CH]O1", "bond_dissociation_enthalpy_kj_per_mol": 404}
{"bond": "C-H", "radicals_formed": "[CH2]C(=O)NC1CCCC(N(C)C)O1 + [H] (hydrogen atom)", "bond_dissociation_enthalpy_kj_per_mol": 412}
{"bond": "C-H", "radicals_formed": "CC(=O)NC1C[CH]CC(N(C)C)O1 + [H] (hydrogen atom)", "bond_dissociation_enthalpy_kj_per_mol": 414}
{"bond": "C-H", "radicals_formed": "CC(=O)NC1CC[CH]C(N(C)C)O1 + [H] (hydrogen atom)", "bond_dissociation_enthalpy_kj_per_mol": 418}
{"bond": "C-H", "radicals_formed": "CC(=O)NC1[CH]CCC(N(C)C)O1 + [H] (hydrogen atom)", "bond_dissociation_enthalpy_kj_per_mol": 422}
{"bond": "N-H", "radicals_formed": "CC(=O)[N]C1CCCC(N(C)C)O1 + [H] (hydrogen atom)", "bond_dissociation_enthalpy_kj_per_mol": 456}

CC(=O)NC1CCCC(O)O1

{"bond": "C-C", "radicals_formed": "[CH3] (methyl radical) + O=[C]NC1CCCC(O)O1", "bond_dissociation_enthalpy_kj_per_mol": 370}
{"bond": "C-H", "radicals_formed": "CC(=O)NC1CCC[C](O)O1 + [H] (hydrogen atom)", "bond_dissociation_enthalpy_kj_per_mol": 397}
{"bond": "C-H", "radicals_formed": "CC(=O)N[C]1CCCC(O)O1 + [H] (hydrogen atom)", "bond_dissociation_enthalpy_kj_per_mol": 399}
{"bond": "C-N", "radicals_formed": "C[C]=O (acetyl radical) + [NH]C1CCCC(O)O1", "bond_dissociation_enthalpy_kj_per_mol": 401}
{"bond": "C-N", "radicals_formed": "CC([NH])=O + OC1CCC[CH]O1", "bond_dissociation_enthalpy_kj_per_mol": 408}
{"bond": "C-H", "radicals_formed": "CC(=O)NC1C[CH]CC(O)O1 + [H] (hydrogen atom)", "bond_dissociation_enthalpy_kj_per_mol": 417}
{"bond": "C-H", "radicals_formed": "[CH2]C(=O)NC1CCCC(O)O1 + [H] (hydrogen atom)", "bond_dissociation_enthalpy_kj_per_mol": 419}
{"bond": "C-H", "radicals_formed": "CC(=O)NC1[CH]CCC(O)O1 + [H] (hydrogen atom)", "bond_dissociation_enthalpy_kj_per_mol": 422}
{"bond": "C-O", "radicals_formed": "CC(=O)NC1CCC[CH]O1 + [OH] (hydroxyl radical)", "bond_dissociation_enthalpy_kj_per_mol": 422}
{"bond": "C-H", "radicals_formed": "CC(=O)NC1CC[CH]C(O)O1 + [H] (hydrogen atom)", "bond_dissociation_enthalpy_kj_per_mol": 424}
{"bond": "O-H", "radicals_formed": "CC(=O)NC1CCCC([O])O1 + [H] (hydrogen atom)", "bond_dissociation_enthalpy_kj_per_mol": 448}
{"bond": "N-H", "radicals_formed": "CC(=O)[N]C1CCCC(O)O1 + [H] (hydrogen atom)", "bond_dissociation_enthalpy_kj_per_mol": 454}

CC(=O)NC1CCCC(S)O1

{"bond": "C-S", "radicals_formed": "CC(=O)NC1CCC[CH]O1 + [SH] (sulfanyl radical)", "bond_dissociation_enthalpy_kj_per_mol": 306}
{"bond": "S-H", "radicals_formed": "CC(=O)NC1CCCC([S])O1 + [H] (hydrogen atom)", "bond_dissociation_enthalpy_kj_per_mol": 366}
{"bond": "C-C", "radicals_formed": "[CH3] (methyl radical) + O=[C]NC1CCCC(S)O1", "bond_dissociation_enthalpy_kj_per_mol": 369}
{"bond": "C-H", "radicals_formed": "CC(=O)NC1CCC[C](S)O1 + [H] (hydrogen atom)", "bond_dissociation_enthalpy_kj_per_mol": 387}
{"bond": "C-H", "radicals_formed": "CC(=O)N[C]1CCCC(S)O1 + [H] (hydrogen atom)", "bond_dissociation_enthalpy_kj_per_mol": 394}
{"bond": "C-N", "radicals_formed": "C[C]=O (acetyl radical) + [NH]C1CCCC(S)O1", "bond_dissociation_enthalpy_kj_per_mol": 398}
{"bond": "C-N", "radicals_formed": "CC([NH])=O + SC1CCC[CH]O1", "bond_dissociation_enthalpy_kj_per_mol": 405}
{"bond": "C-H", "radicals_formed": "[CH2]C(=O)NC1CCCC(S)O1 + [H] (hydrogen atom)", "bond_dissociation_enthalpy_kj_per_mol": 411}
{"bond": "C-H", "radicals_formed": "CC(=O)NC1C[CH]CC(S)O1 + [H] (hydrogen atom)", "bond_dissociation_enthalpy_kj_per_mol": 415}
{"bond": "C-H", "radicals_formed": "CC(=O)NC1CC[CH]C(S)O1 + [H] (hydrogen atom)", "bond_dissociation_enthalpy_kj_per_mol": 415}
{"bond": "C-H", "radicals_formed": "CC(=O)NC1[CH]CCC(S)O1 + [H] (hydrogen atom)", "bond_dissociation_enthalpy_kj_per_mol": 422}
{"bond": "N-H", "radicals_formed": "CC(=O)[N]C1CCCC(S)O1 + [H] (hydrogen atom)", "bond_dissociation_enthalpy_kj_per_mol": 458}

CC(=O)NC1CCCC(c2ccccc2)O1

{"bond": "C-H", "radicals_formed": "CC(=O)NC1CCC[C](c2ccccc2)O1 + [H] (hydrogen atom)", "bond_dissociation_enthalpy_kj_per_mol": 359}
{"bond": "C-C", "radicals_formed": "[CH3] (methyl radical) + O=[C]NC1CCCC(c2ccccc2)O1", "bond_dissociation_enthalpy_kj_per_mol": 370}
{"bond": "C-H", "radicals_formed": "CC(=O)N[C]1CCCC(c2ccccc2)O1 + [H] (hydrogen atom)", "bond_dissociation_enthalpy_kj_per_mol": 392}
{"bond": "C-N", "radicals_formed": "C[C]=O (acetyl radical) + [NH]C1CCCC(c2ccccc2)O1", "bond_dissociation_enthalpy_kj_per_mol": 398}
{"bond": "C-N", "radicals_formed": "CC([NH])=O + [CH]1CCCC(c2ccccc2)O1", "bond_dissociation_enthalpy_kj_per_mol": 404}
{"bond": "C-H", "radicals_formed": "[CH2]C(=O)NC1CCCC(c2ccccc2)O1 + [H] (hydrogen atom)", "bond_dissociation_enthalpy_kj_per_mol": 412}
{"bond": "C-H", "radicals_formed": "CC(=O)NC1C[CH]CC(c2ccccc2)O1 + [H] (hydrogen atom)", "bond_dissociation_enthalpy_kj_per_mol": 414}
{"bond": "C-H", "radicals_formed": "CC(=O)NC1[CH]CCC(c2ccccc2)O1 + [H] (hydrogen atom)", "bond_dissociation_enthalpy_kj_per_mol": 422}
{"bond": "C-H", "radicals_formed": "CC(=O)NC1CC[CH]C(c2ccccc2)O1 + [H] (hydrogen atom)", "bond_dissociation_enthalpy_kj_per_mol": 423}
{"bond": "C-C", "radicals_formed": "CC(=O)NC1CCC[CH]O1 + [c]1ccccc1 (phenyl radical)", "bond_dissociation_enthalpy_kj_per_mol": 423}
{"bond": "N-H", "radicals_formed": "CC(=O)[N]C1CCCC(c2ccccc2)O1 + [H] (hydrogen atom)", "bond_dissociation_enthalpy_kj_per_mol": 458}
{"bond": "C-H", "radicals_formed": "CC(=O)NC1CCCC(c2[c]cccc2)O1 + [H] (hydrogen atom)", "bond_dissociation_enthalpy_kj_per_mol": 469}
{"bond": "C-H", "radicals_formed": "CC(=O)NC1CCCC(c2c[c]ccc2)O1 + [H] (hydrogen atom)", "bond_dissociation_enthalpy_kj_per_mol": 471}
{"bond": "C-H", "radicals_formed": "CC(=O)NC1CCCC(c2cc[c]cc2)O1 + [H] (hydrogen atom)", "bond_dissociation_enthalpy_kj_per_mol": 472}

CC(=O)OC1CCCC(Br)O1

{"bond": "C-Br", "radicals_formed": "CC(=O)OC1CCC[CH]O1 + [Br] (bromine atom)", "bond_dissociation_enthalpy_kj_per_mol": 292}
{"bond": "C-O", "radicals_formed": "CC([O])=O + BrC1CCC[CH]O1", "bond_dissociation_enthalpy_kj_per_mol": 377}
{"bond": "C-C", "radicals_formed": "[CH3] (methyl radical) + O=[C]OC1CCCC(Br)O1", "bond_dissociation_enthalpy_kj_per_mol": 394}
{"bond": "C-O", "radicals_formed": "C[C]=O (acetyl radical) + [O]C1CCCC(Br)O1", "bond_dissociation_enthalpy_kj_per_mol": 400}
{"bond": "C-H", "radicals_formed": "CC(=O)OC1CCC[C](Br)O1 + [H] (hydrogen atom)", "bond_dissociation_enthalpy_kj_per_mol": 407}
{"bond": "C-H", "radicals_formed": "CC(=O)O[C]1CCCC(Br)O1 + [H] (hydrogen atom)", "bond_dissociation_enthalpy_kj_per_mol": 412}
{"bond": "C-H", "radicals_formed": "CC(=O)OC1C[CH]CC(Br)O1 + [H] (hydrogen atom)", "bond_dissociation_enthalpy_kj_per_mol": 418}
{"bond": "C-H", "radicals_formed": "CC(=O)OC1[CH]CCC(Br)O1 + [H] (hydrogen atom)", "bond_dissociation_enthalpy_kj_per_mol": 422}
{"bond": "C-H", "radicals_formed": "[CH2]C(=O)OC1CCCC(Br)O1 + [H] (hydrogen atom)", "bond_dissociation_enthalpy_kj_per_mol": 426}

CC(=O)OC1CCCC(C#N)O1

{"bond": "C-H", "radicals_formed": "CC(=O)OC1CCC[C](C#N)O1 + [H] (hydrogen atom)", "bond_dissociation_enthalpy_kj_per_mol": 370}
{"bond": "C-O", "radicals_formed": "CC([O])=O + N#CC1CCC[CH]O1", "bond_dissociation_enthalpy_kj_per_mol": 381}
{"bond": "C-C", "radicals_formed": "[CH3] (methyl radical) + N#CC1CCCC(O[C]=O)O1", "bond_dissociation_enthalpy_kj_per_mol": 395}
{"bond": "C-O", "radicals_formed": "C[C]=O (acetyl radical) + N#CC1CCCC([O])O1", "bond_dissociation_enthalpy_kj_per_mol": 406}
{"bond": "C-H", "radicals_formed": "[CH2]C(=O)OC1CCCC(C#N)O1 + [H] (hydrogen atom)", "bond_dissociation_enthalpy_kj_per_mol": 413}
{"bond": "C-H", "radicals_formed": "CC(=O)O[C]1CCCC(C#N)O1 + [H] (hydrogen atom)", "bond_dissociation_enthalpy_kj_per_mol": 414}
{"bond": "C-H", "radicals_formed": "CC(=O)OC1C[CH]CC(C#N)O1 + [H] (hydrogen atom)", "bond_dissociation_enthalpy_kj_per_mol": 414}
{"bond": "C-H", "radicals_formed": "CC(=O)OC1[CH]CCC(C#N)O1 + [H] (hydrogen atom)", "bond_dissociation_enthalpy_kj_per_mol": 422}
{"bond": "C-H", "radicals_formed": "CC(=O)OC1CC[CH]C(C#N)O1 + [H] (hydrogen atom)", "bond_dissociation_enthalpy_kj_per_mol": 425}
{"bond": "C-C", "radicals_formed": "CC(=O)OC1CCC[CH]O1 + [C]#N", "bond_dissociation_enthalpy_kj_per_mol": 480}

CC(=O)OC1CCCC(C(C)(C)C)O1

{"bond": "C-C", "radicals_formed": "CC(=O)OC1CCC[CH]O1 + C[C](C)C (tert-butyl radical)", "bond_dissociation_enthalpy_kj_per_mol": 361}
{"bond": "C-C", "radicals_formed": "C[C](C)C1CCCC(OC(C)=O)O1 + [CH3] (methyl radical)", "bond_dissociation_enthalpy_kj_per_mol": 368}
{"bond": "C-O", "radicals_formed": "CC([O])=O + CC(C)(C)C1CCC[CH]O1", "bond_dissociation_enthalpy_kj_per_mol": 383}
{"bond": "C-C", "radicals_formed": "[CH3] (methyl radical) + CC(C)(C)C1CCCC(O[C]=O)O1", "bond_dissociation_enthalpy_kj_per_mol": 390}
{"bond": "C-H", "radicals_formed": "CC(=O)OC1CCC[C](C(C)(C)C)O1 + [H] (hydrogen atom)", "bond_dissociation_enthalpy_kj_per_mol": 400}
{"bond": "C-O", "radicals_formed": "C[C]=O (acetyl radical) + CC(C)(C)C1CCCC([O])O1", "bond_dissociation_enthalpy_kj_per_mol": 409}
{"bond": "C-H", "radicals_formed": "CC(=O)O[C]1CCCC(C(C)(C)C)O1 + [H] (hydrogen atom)", "bond_dissociation_enthalpy_kj_per_mol": 410}
{"bond": "C-H", "radicals_formed": "[CH2]C(=O)OC1CCCC(C(C)(C)C)O1 + [H] (hydrogen atom)", "bond_dissociation_enthalpy_kj_per_mol": 415}
{"bond": "C-H", "radicals_formed": "CC(=O)OC1C[CH]CC(C(C)(C)C)O1 + [H] (hydrogen atom)", "bond_dissociation_enthalpy_kj_per_mol": 416}
{"bond": "C-H", "radicals_formed": "CC(=O)OC1CC[CH]C(C(C)(C)C)O1 + [H] (hydrogen atom)", "bond_dissociation_enthalpy_kj_per_mol": 419}
{"bond": "C-H", "radicals_formed": "[CH2]C(C)(C)C1CCCC(OC(C)=O)O1 + [H] (hydrogen atom)", "bond_dissociation_enthalpy_kj_per_mol": 427}